Calculated electron affinities of radicals (isolated molecules, 298.15 K, ±0.03 eV):

| radical | anion | electron affinity (eV) |
| --- | --- | --- |
| CC(c1cnccn1)C1CCCCOC1[N]c1cnccn1 | CC(c1cnccn1)C1CCCCOC1[N-]c1cnccn1 | 2.679 |